Computed geometry and vibrations (gas phase, Å, at the energy minimum)

CSc1ncc[nH]1, C4H6N2S

13
CSc1ncc[nH]1 C4H6N2S
N 0.9202 -0.5810 1.2655
H 2.5386 0.5068 -1.3113
H 0.7592 -0.9777 2.1727
H -2.0653 1.4185 -0.8751
H 3.0700 -0.5971 1.1544
C -2.3951 0.3931 -0.7468
S -1.7312 -0.2852 0.7809
C -0.0345 -0.1651 0.3901
H -3.4764 0.3515 -0.6452
N 0.4869 0.3071 -0.7162
C 1.8537 0.1896 -0.5459
H -2.0698 -0.2052 -1.5914
C 2.1437 -0.3552 0.6683

Frequencies (harmonic, cm-1): 44, 150, 193, 234, 362, 488, 496, 631, 696, 732, 742, 865, 922, 966, 989, 1003, 1095, 1127, 1169, 1237, 1360, 1372, 1456, 1464, 1482, 1499, 1562, 3066, 3166, 3171, 3264, 3291, 3674
Zero-point energy: 2.726 eV
Entropy at 298.15 K (vibrations below 60 cm^-1 counted as 60): 349.7 J/(mol K)
Rotational constants (GHz): 5.925, 1.613, 1.278

FC(F)c1ccc2cnccc2c1, C10H7F2N

20
FC(F)c1ccc2cnccc2c1 C10H7F2N
C -1.4829 -0.6393 -0.3941
C 1.7569 1.0831 -1.0397
C 1.9636 0.6517 1.6433
C 0.6784 0.4313 -0.3997
C -1.3764 -0.8617 1.0013
F -2.9809 -2.4004 -0.7800
N 2.9603 1.2556 1.0411
H 2.0641 0.4889 2.7112
C -0.4842 -0.0034 -1.0828
H -0.1703 -0.6174 2.7437
H 3.6826 1.9618 -0.7651
C 2.8439 1.4639 -0.2986
C -2.7327 -1.0976 -1.0859
H -2.1750 -1.3741 1.5192
F -2.6057 -1.0168 -2.4324
H -0.5724 0.1620 -2.1470
C -0.2628 -0.4468 1.6794
H -3.6150 -0.5241 -0.8010
C 0.7865 0.2071 0.9899
H 1.7218 1.2763 -2.1030

Frequencies (harmonic, cm-1): 29, 86, 157, 177, 220, 316, 340, 387, 458, 483, 504, 534, 542, 607, 646, 674, 768, 795, 800, 828, 846, 914, 942, 950, 982, 985, 994, 1056, 1103, 1118, 1153, 1186, 1205, 1247, 1280, 1297, 1364, 1374, 1394, 1414, 1430, 1443, 1510, 1536, 1622, 1634, 1686, 3085, 3149, 3183, 3183, 3200, 3202, 3204
Zero-point energy: 4.043 eV
Entropy at 298.15 K (vibrations below 60 cm^-1 counted as 60): 409.6 J/(mol K)
Rotational constants (GHz): 2.134, 0.465, 0.389

Oc1ccc(F)c(C2CC2)c1, C9H9FO

20
Oc1ccc(F)c(C2CC2)c1 C9H9FO
H -2.3401 -0.9476 0.3781
C -1.9082 -0.5599 -1.7507
C 0.6905 0.4536 -0.4411
H -1.7066 1.5911 -1.2517
C -0.3024 -0.2355 0.2546
F -0.8811 -1.4532 2.1923
H -2.6843 -1.2429 -2.0585
C 2.2907 0.0352 1.3141
H 3.2876 0.1414 1.7210
C -2.3098 0.7131 -1.0753
H -3.3607 0.9023 -0.9219
H -1.0346 -0.5427 -2.3852
O 2.8781 1.2781 -0.6733
H 3.7144 1.3054 -0.2049
H 0.4811 0.8996 -1.4037
C 1.9703 0.5874 0.0795
C 1.3156 -0.6559 2.0237
H 1.5271 -1.0972 2.9860
C 0.0504 -0.7778 1.4860
C -1.6781 -0.3945 -0.2689

Frequencies (harmonic, cm-1): 53, 134, 159, 160, 292, 306, 339, 372, 388, 460, 477, 534, 547, 620, 715, 725, 773, 806, 810, 834, 884, 902, 924, 936, 969, 1053, 1078, 1084, 1114, 1141, 1169, 1204, 1209, 1226, 1244, 1289, 1318, 1341, 1419, 1477, 1502, 1512, 1548, 1647, 1681, 3147, 3150, 3181, 3193, 3207, 3216, 3234, 3247, 3851
Zero-point energy: 4.327 eV
Entropy at 298.15 K (vibrations below 60 cm^-1 counted as 60): 399.9 J/(mol K)
Rotational constants (GHz): 1.548, 0.941, 0.613